## Reaction energies, computed (isolated molecules, 298.15 K, from a machine-learned potential, ±0.8 kcal/mol)

reaction	type	heat of reaction (kcal/mol)	ΔG (kcal/mol)
C#Cc1cccc(CCC=O)c1 + chlorine, ClCl = C#Cc1cccc(C(Cl)CC=O)c1 + hydrogen chloride, Cl	chlorination of a saturated carbon	-28.4	-27.8
C#Cc1cccc(CCC=O)c1 + hydrogen cyanide, C#N = C#Cc1cccc(CCC(O)C#N)c1	addition of hydrogen cyanide to the carbonyl group	-13.9	-2.7
C#Cc1cccc(CCC=O)c1 + hydrogen, [H][H] = C=Cc1cccc(CCC=O)c1	hydrogenation of the C#C bond to C=C	-40.8	-32.2
C#Cc1cccc(CCC=O)c1 + chlorine, ClCl = C#Cc1cc(Cl)cc(CCC=O)c1 + hydrogen chloride, Cl	chlorination of the aromatic ring	-29.0	-28.5
C#Cc1cccc(CCC=O)c1 + methane, C = acetylene, C#C + Cc1cccc(CCC=O)c1	exchange of groups with methane	8.1	6.9
C#Cc1cccc(CCC=O)c1 + hydroxylamine, NO = C#Cc1cccc(CCC=NO)c1 + water, O	oxime formation	-12.4	-10.8
C#Cc1cccc(CCC=O)c1 + methane, C = C#Cc1cccc(CCC)c1 + formaldehyde, C=O	exchange of groups with methane	10.7	9.0
C#Cc1cccc(CCC=O)c1 + hydrogen peroxide, OO = C#Cc1cccc(CCC(=O)O)c1 + water, O	oxidation of the C(=O)-H group with hydrogen peroxide	-88.9	-87.4